# Computed acidities (gas phase, 298.15 K, from a machine-learned potential, ±0.02 eV)

## CS(=O)(=O)c1cocc1C(=O)O

ion formed,atom,deprotonation enthalpy (eV)
CS(=O)(=O)c1cocc1C(=O)[O-],O,14.224
[CH2-]S(=O)(=O)c1cocc1C(=O)O,C,15.052

## O=CCOC(=O)NC[N+](=O)[O-]

ion formed,atom,deprotonation enthalpy (eV)
O=CCOC(=O)[N-]C[N+](=O)[O-],N,14.561
O=CCOC(=O)N[CH-][N+](=O)[O-],C,14.820